**Calculated geometry and vibrations of COC(=O)/C(=N\c1nnns1)c1nccnn1, C7H5N7O2S (gas phase, Å, at the energy minimum)**

Harmonic vibrations (cm^-1): 26, 43, 56, 60, 76, 96, 136, 150, 176, 201, 239, 280, 318, 350, 365, 387, 466, 521, 570, 616, 641, 661, 680, 713, 737, 782, 805, 826, 847, 889, 936, 990, 1010, 1022, 1060, 1076, 1103, 1111, 1178, 1183, 1222, 1234, 1285, 1303, 1364, 1384, 1437, 1460, 1479, 1497, 1504, 1573, 1591, 1698, 1803, 3072, 3160, 3186, 3193, 3212
Zero-point energy: 365.1 kJ/mol
Entropy at 298.15 K (vibrations below 60 cm^-1 counted as 60): 522.0 J/(mol K)
Rotational constants (GHz): 0.805, 0.282, 0.227

22
COC(=O)/C(=N\c1nnns1)c1nccnn1 C7H5N7O2S
C 0.0018 1.3472 -0.7110
C 0.7947 -0.2149 2.5019
H -0.6190 -3.5335 -0.0109
N -0.9701 1.0930 -1.5837
H -0.4407 3.5942 -3.5679
N 0.6837 0.7175 1.4836
N 1.3165 -2.0798 3.5313
C -0.7252 -2.9413 -0.9154
N -1.1289 1.9197 -2.6141
S 0.4540 0.1358 4.1284
O -0.1155 -1.6533 -0.7239
H -0.1881 -3.3928 -1.7400
O -1.5890 -1.2447 0.9359
C 0.7182 3.1677 -1.7801
N 0.8750 2.3616 -0.7472
C -0.2936 2.9444 -2.7178
N 1.2574 -1.4328 2.3455
N 0.9278 -1.4221 4.5546
H -1.7774 -2.8184 -1.1549
C 0.0770 0.3820 0.4140
H 1.3991 4.0034 -1.8731
C -0.6577 -0.9331 0.2450